Vibrations, computed (gas phase, harmonic)

**O[C@H](S)[C@H]1CO1, C3H6O2S**

Vibrational wavenumbers, cm⁻¹: 83, 221, 250, 262, 378, 391, 466, 645, 698, 800, 886, 943, 951, 1026, 1106, 1131, 1169, 1178, 1263, 1284, 1300, 1416, 1444, 1526, 2690, 3102, 3130, 3163, 3231, 3779
Zero-point energy: 57.1 kcal/mol
Entropy at 298.15 K (vibrations below 60 cm^-1 counted as 60): 337.9 J/(mol K)
Rotational constants (GHz): 5.602, 2.022, 1.729

**O[C@H](S)CCl, C2H5ClOS**

Vibrational wavenumbers, cm⁻¹: 118, 197, 233, 326, 345, 414, 571, 637, 748, 888, 966, 1000, 1104, 1207, 1264, 1297, 1330, 1421, 1473, 2697, 3086, 3100, 3173, 3798
Zero-point energy: 44.9 kcal/mol
Entropy at 298.15 K (vibrations below 60 cm^-1 counted as 60): 333.5 J/(mol K)
Rotational constants (GHz): 4.499, 2.069, 1.709

**O[C@H](S)Cl, CH3ClOS**

Vibrational wavenumbers, cm⁻¹: 250, 295, 314, 443, 464, 656, 778, 944, 1124, 1221, 1264, 1428, 2691, 3161, 3790
Zero-point energy: 26.9 kcal/mol
Entropy at 298.15 K (vibrations below 60 cm^-1 counted as 60): 304.8 J/(mol K)
Rotational constants (GHz): 6.522, 3.389, 2.360

**O[C@H](S)Oc1ccccc1, C7H8O2S**

Vibrational wavenumbers, cm⁻¹: 48, 74, 137, 240, 251, 273, 323, 390, 419, 450, 513, 574, 589, 627, 703, 764, 805, 820, 840, 912, 939, 981, 1000, 1017, 1046, 1060, 1104, 1117, 1171, 1196, 1254, 1259, 1321, 1353, 1360, 1440, 1492, 1532, 1639, 1651, 2713, 3102, 3186, 3194, 3206, 3214, 3224, 3794
Zero-point energy: 86.2 kcal/mol
Entropy at 298.15 K (vibrations below 60 cm^-1 counted as 60): 401.1 J/(mol K)
Rotational constants (GHz): 3.139, 0.597, 0.522